**Heats of reaction (calculated, isolated molecules, 298.15 K, machine-learned potential, ±0.7 kcal/mol)**

reaction,ΔH (kcal/mol),Gibbs energy of reaction (kcal/mol)
N#Cc1cccc(C(=O)OCCl)c1 + ClCl = N#Cc1cccc(C(=O)OCCl)c1Cl + Cl,-22.0,-21.4
Brc1ccccn1 + Cl = Clc1ccccn1 + Br,0.5,0.5